Isomers, calculated (isolated molecules, 298.15 K)

C11H14ClNO4 (±0.7 kcal/mol):

isomer: ΔH relative to the lowest isomer listed (kcal/mol)
- NCc1cc(CO)c(OCCC(=O)O)cc1Cl: 0.0
- CNc1cc(C(=O)CCO)c(O)c(CO)c1Cl: 6.3
- COc1cc(NC(C)=O)cc(Cl)c1OCCO: 16.0
- N[C@H](Cl)Oc1cccc(OC/C=C/CO)c1O: 36.5
- COC(CCCl)(OC)c1ccc([N+](=O)[O-])cc1: 77.6
- O=[N+]([O-])[C@H]1CCC[C@H](Oc2ccoc2Cl)CC1: 90.2

C12H21NOS (±0.2 kcal/mol):

- CSC[C@H](C)[C@H]1CN[C@]2(C=O)CC[C@@H]2C1: 0.0
- CSC[C@H](C)[C@H]1CN[C@@]2(C=O)CC[C@H]2C1: 1.0
- CSC[C@H](C)[C@@H]1CN[C@]2(C=O)CC[C@@H]2C1: 1.1
- CSC[C@H](C)[C@H]1CN[C@]2(C=O)CC[C@H]2C1: 10.9

C6H11F3N2O2S (±0.6 kcal/mol):

- NS(=O)(=O)[C@H]1CC[C@H](C(F)(F)F)CN1: 0.0
- CS(=O)(=O)N1CCN(C(F)(F)F)CC1: 10.8

C11H9F3O (±0.2 kcal/mol):

- C=C[C@H]1O[C@@H]1c1ccc(C(F)(F)F)cc1: 0.0
- C=C[C@H]1O[C@H]1c1ccc(C(F)(F)F)cc1: 1.1

C12H20BClN4O5S (±0.3 kcal/mol):

- N#C[C@H]1[C@H]2CC[C@H](Cl)[C@@H](B(O)O)[C@@H]2[C@H](N)C[C@@]1(C(N)=O)S(N)(=O)=O: 0.0
- N#C[C@H]1[C@H]2CC[C@H](Cl)[C@@H](B(O)O)[C@H]2[C@H](N)C[C@@]1(C(N)=O)S(N)(=O)=O: 3.2
- N#C[C@H]1[C@H]2CC[C@@H](Cl)[C@H](B(O)O)[C@@H]2[C@@H](N)C[C@]1(C(N)=O)S(N)(=O)=O: 6.5
- N#C[C@H]1[C@H]2CC[C@H](Cl)[C@H](B(O)O)[C@H]2[C@@H](N)C[C@]1(C(N)=O)S(N)(=O)=O: 8.6

C7H9NO2 (±0.2 kcal/mol):

- COC(=O)[C@@H]1C[C@@H](C#N)C1: 0.0
- COC(=O)[C@@H]1C[C@H](C#N)C1: 0.2

C8H10F2 (±0.5 kcal/mol):

- C[C@@H]1C=C[C@H](C(F)F)C=C1: 0.0
- C=C/C=C/[C@H]1C[C@@H]1C(F)F: 25.4
- C=C(/C=C/C(F)F)C1CC1: 26.3
- FC(F)/C=C/C=C/C1CC1: 26.6
- FC(F)C=C=CC1CCC1: 39.8

C6H10O3Si (±0.2 kcal/mol):

- CC(=O)[C@H]1COC(=O)[C@@H]1[SiH3]: 0.0
- CC(=O)[C@H]1COC(=O)[C@H]1[SiH3]: 0.6